Enthalpies of isomers of C6H11NO3S (computed, gas phase, 298.15 K, ±0.9 kJ/mol)

isomer,enthalpy above the lowest of these (kJ/mol)
C=CC[C@H](N[S@@](C)=O)C(=O)O,0.0
C=CC[C@H](N[S@](C)=O)C(=O)O,3.6